Relaxed molecules, calculated positions (Å). Atoms in the order of the SMILES, hydrogens last

**CC(=O)CCOC(=O)OCCN**

atom  x (Å)   y (Å)   z (Å)
C1    1.074   -4.287  1.327
C2    0.441   -3.631  0.129
O3    -0.152  -4.267  -0.716
C4    0.580   -2.129  0.029
C5    -0.148  -1.579  -1.177
O6    0.071   -0.162  -1.303
C7    -0.671  0.588   -0.491
O8    -1.465  0.187   0.320
O9    -0.384  1.865   -0.731
C10   -1.128  2.801   0.068
C11   -0.639  4.182   -0.306
N12   0.765   4.446   -0.034
H13   2.143   -4.069  1.350
H14   0.642   -3.880  2.242
H15   0.916   -5.359  1.288
H16   1.643   -1.880  -0.021
H17   0.193   -1.679  0.944
H18   0.241   -2.003  -2.097
H19   -1.213  -1.779  -1.113
H20   -2.191  2.679   -0.138
H21   -0.953  2.584   1.122
H22   -1.245  4.911   0.234
H23   -0.818  4.343   -1.369
H24   1.339   3.763   -0.511
H25   0.958   4.353   0.954

**CC[C@@H](C=O)CC=O**

C3 [C@@H]: H14, C4, C6 clockwise seen from C2

atom  x (Å)   y (Å)   z (Å)
C1    1.245   -1.700  -0.096
C2    1.352   -0.304  0.504
C3    0.193   0.628   0.122
C4    0.284   0.944   -1.350
O5    -0.538  0.623   -2.173
C6    -1.173  0.074   0.473
C7    -2.259  1.115   0.417
O8    -2.059  2.295   0.260
H9    0.374   -2.230  0.285
H10   2.125   -2.291  0.148
H11   1.159   -1.661  -1.183
H12   1.394   -0.370  1.592
H13   2.290   0.160   0.188
H14   0.340   1.580   0.641
H15   1.201   1.482   -1.655
H16   -1.460  -0.733  -0.204
H17   -1.179  -0.349  1.483
H18   -3.287  0.735   0.548